# Calculated bonds broken and formed (isolated molecules, 298.15 K, bond dissociation enthalpies in kJ/mol, ±2 kJ/mol)

CC(=O)CC(C)(C)C#N + Cl -> CC(C)(C#N)CCl + CC=O: ΔH 52 kJ/mol
  broken: C-C in CC(=O)CC(C)(C)C#N 350, Cl-H in Cl 431
  formed: C-Cl in CC(C)(C#N)CCl 356, C-H in CC=O 373

CCc1ccccc1SC + CCl -> C + CCc1ccc(Cl)cc1SC: ΔH -21 kJ/mol
  broken: H-C in CCc1ccccc1SC 472, C-Cl in CCl 350
  formed: H-C in C 438, C-Cl in CCc1ccc(Cl)cc1SC 405